Effects of one substituent, computed (gas phase, 298.15 K, machine-learned potential, ±2 kJ/mol)

**Bond dissociation enthalpy**

{"substituent": "bromo", "molecule": "CS(=O)(=O)c1cccc(Br)c1", "product": "CS(=O)(=O)c1cc[c]c(Br)c1 + [H]", "bond_dissociation_enthalpy_kj_per_mol": 478}
{"substituent": "isopropyl", "molecule": "CC(C)c1cccc(S(C)(=O)=O)c1", "product": "CC(C)c1[c]ccc(S(C)(=O)=O)c1 + [H]", "bond_dissociation_enthalpy_kj_per_mol": 470}
{"substituent": "acetyl", "molecule": "CC(=O)c1cccc(S(C)(=O)=O)c1", "product": "CC(=O)c1[c]ccc(S(C)(=O)=O)c1 + [H]", "bond_dissociation_enthalpy_kj_per_mol": 472}
{"substituent": "ethynyl", "molecule": "C#Cc1cccc(S(C)(=O)=O)c1", "product": "C#Cc1[c]ccc(S(C)(=O)=O)c1 + [H]", "bond_dissociation_enthalpy_kj_per_mol": 478}
{"substituent": "methoxycarbonyl", "molecule": "COC(=O)c1cccc(S(C)(=O)=O)c1", "product": "COC(=O)c1[c]ccc(S(C)(=O)=O)c1 + [H]", "bond_dissociation_enthalpy_kj_per_mol": 479}
{"substituent": "aminomethyl", "molecule": "CS(=O)(=O)c1cccc(CN)c1", "product": "CS(=O)(=O)c1cc[c]c(CN)c1 + [H]", "bond_dissociation_enthalpy_kj_per_mol": 473}
{"substituent": "methoxy", "molecule": "COc1cccc(S(C)(=O)=O)c1", "product": "COc1[c]ccc(S(C)(=O)=O)c1 + [H]", "bond_dissociation_enthalpy_kj_per_mol": 475}
{"substituent": "cyano", "molecule": "CS(=O)(=O)c1cccc(C#N)c1", "product": "CS(=O)(=O)c1cc[c]c(C#N)c1 + [H]", "bond_dissociation_enthalpy_kj_per_mol": 481}
{"substituent": "methylthio", "molecule": "CSc1cccc(S(C)(=O)=O)c1", "product": "CSc1[c]ccc(S(C)(=O)=O)c1 + [H]", "bond_dissociation_enthalpy_kj_per_mol": 473}
{"substituent": "vinyl", "molecule": "C=Cc1cccc(S(C)(=O)=O)c1", "product": "C=Cc1[c]ccc(S(C)(=O)=O)c1 + [H]", "bond_dissociation_enthalpy_kj_per_mol": 471}
{"substituent": "amino", "molecule": "CS(=O)(=O)c1cccc(N)c1", "product": "CS(=O)(=O)c1cc[c]c(N)c1 + [H]", "bond_dissociation_enthalpy_kj_per_mol": 475}
{"substituent": "methylsulfonyl", "molecule": "CS(=O)(=O)c1cccc(S(C)(=O)=O)c1", "product": "CS(=O)(=O)c1[c]ccc(S(C)(=O)=O)c1 + [H]", "bond_dissociation_enthalpy_kj_per_mol": 481}
{"substituent": "cyclopropyl", "molecule": "CS(=O)(=O)c1cccc(C2CC2)c1", "product": "CS(=O)(=O)c1cc[c]c(C2CC2)c1 + [H]", "bond_dissociation_enthalpy_kj_per_mol": 471}
{"substituent": "nitro", "molecule": "CS(=O)(=O)c1cccc([N+](=O)[O-])c1", "product": "CS(=O)(=O)c1cc[c]c([N+](=O)[O-])c1 + [H]", "bond_dissociation_enthalpy_kj_per_mol": 485}
{"substituent": "mercapto", "molecule": "CS(=O)(=O)c1cccc(S)c1", "product": "CS(=O)(=O)c1cc[c]c(S)c1 + [H]", "bond_dissociation_enthalpy_kj_per_mol": 474}
{"substituent": "phenyl", "molecule": "CS(=O)(=O)c1cccc(-c2ccccc2)c1", "product": "CS(=O)(=O)c1cc[c]c(-c2ccccc2)c1 + [H]", "bond_dissociation_enthalpy_kj_per_mol": 472}
{"substituent": "fluoro", "molecule": "CS(=O)(=O)c1cccc(F)c1", "product": "CS(=O)(=O)c1cc[c]c(F)c1 + [H]", "bond_dissociation_enthalpy_kj_per_mol": 484}
{"substituent": "chloro", "molecule": "CS(=O)(=O)c1cccc(Cl)c1", "product": "CS(=O)(=O)c1cc[c]c(Cl)c1 + [H]", "bond_dissociation_enthalpy_kj_per_mol": 480}
{"substituent": "hydroxy", "molecule": "CS(=O)(=O)c1cccc(O)c1", "product": "CS(=O)(=O)c1cc[c]c(O)c1 + [H]", "bond_dissociation_enthalpy_kj_per_mol": 477}
{"substituent": "benzyl", "molecule": "CS(=O)(=O)c1cccc(Cc2ccccc2)c1", "product": "CS(=O)(=O)c1cc[c]c(Cc2ccccc2)c1 + [H]", "bond_dissociation_enthalpy_kj_per_mol": 472}
{"substituent": "methyl", "molecule": "Cc1cccc(S(C)(=O)=O)c1", "product": "Cc1[c]ccc(S(C)(=O)=O)c1 + [H]", "bond_dissociation_enthalpy_kj_per_mol": 472}
{"substituent": "acetamido", "molecule": "CC(=O)Nc1cccc(S(C)(=O)=O)c1", "product": "CC(=O)Nc1[c]ccc(S(C)(=O)=O)c1 + [H]", "bond_dissociation_enthalpy_kj_per_mol": 475}
{"substituent": "formyl", "molecule": "CS(=O)(=O)c1cccc(C=O)c1", "product": "CS(=O)(=O)c1cc[c]c(C=O)c1 + [H]", "bond_dissociation_enthalpy_kj_per_mol": 478}
{"substituent": "ethyl", "molecule": "CCc1cccc(S(C)(=O)=O)c1", "product": "CCc1[c]ccc(S(C)(=O)=O)c1 + [H]", "bond_dissociation_enthalpy_kj_per_mol": 472}
{"substituent": "H", "molecule": "methylsulfonylbenzene, CS(=O)(=O)c1ccccc1", "product": "CS(=O)(=O)c1cc[c]cc1 + [H]", "bond_dissociation_enthalpy_kj_per_mol": 473}
{"substituent": "tert-butyl", "molecule": "CC(C)(C)c1cccc(S(C)(=O)=O)c1", "product": "CC(C)(C)c1[c]ccc(S(C)(=O)=O)c1 + [H]", "bond_dissociation_enthalpy_kj_per_mol": 467}
{"substituent": "hydroxymethyl", "molecule": "CS(=O)(=O)c1cccc(CO)c1", "product": "CS(=O)(=O)c1cc[c]c(CO)c1 + [H]", "bond_dissociation_enthalpy_kj_per_mol": 473}
{"substituent": "dimethylamino", "molecule": "CN(C)c1cccc(S(C)(=O)=O)c1", "product": "CN(C)c1[c]ccc(S(C)(=O)=O)c1 + [H]", "bond_dissociation_enthalpy_kj_per_mol": 467}
{"substituent": "acetoxy", "molecule": "CC(=O)Oc1cccc(S(C)(=O)=O)c1", "product": "CC(=O)Oc1[c]ccc(S(C)(=O)=O)c1 + [H]", "bond_dissociation_enthalpy_kj_per_mol": 478}
{"substituent": "carboxy", "molecule": "CS(=O)(=O)c1cccc(C(=O)O)c1", "product": "CS(=O)(=O)c1cc[c]c(C(=O)O)c1 + [H]", "bond_dissociation_enthalpy_kj_per_mol": 479}
{"substituent": "carbamoyl", "molecule": "CS(=O)(=O)c1cccc(C(N)=O)c1", "product": "CS(=O)(=O)c1cc[c]c(C(N)=O)c1 + [H]", "bond_dissociation_enthalpy_kj_per_mol": 470}
{"substituent": "trifluoromethyl", "molecule": "CS(=O)(=O)c1cccc(C(F)(F)F)c1", "product": "CS(=O)(=O)c1cc[c]c(C(F)(F)F)c1 + [H]", "bond_dissociation_enthalpy_kj_per_mol": 479}

{"substituent": "dimethylphosphino", "molecule": "CP(C)NC(=O)O", "product": "CP(C)[NH] + O=[C]O", "bond_dissociation_enthalpy_kj_per_mol": 384}
{"substituent": "methylthio", "molecule": "CSNC(=O)O", "product": "CS[NH] + O=[C]O", "bond_dissociation_enthalpy_kj_per_mol": 335}
{"substituent": "mercapto", "molecule": "O=C(O)NS", "product": "O=[C]O + [NH]S", "bond_dissociation_enthalpy_kj_per_mol": 341}
{"substituent": "phenoxy", "molecule": "O=C(O)NOc1ccccc1", "product": "O=[C]O + [NH]Oc1ccccc1", "bond_dissociation_enthalpy_kj_per_mol": 329}
{"substituent": "vinyl", "molecule": "C=CNC(=O)O", "product": "C=C[NH] + O=[C]O", "bond_dissociation_enthalpy_kj_per_mol": 370}
{"substituent": "carboxymethyl", "molecule": "O=C(O)CNC(=O)O", "product": "[NH]CC(=O)O + O=[C]O", "bond_dissociation_enthalpy_kj_per_mol": 424}
{"substituent": "4-aminophenyl", "molecule": "Nc1ccc(NC(=O)O)cc1", "product": "[NH]c1ccc(N)cc1 + O=[C]O", "bond_dissociation_enthalpy_kj_per_mol": 355}
{"substituent": "isopropyl", "molecule": "CC(C)NC(=O)O", "product": "CC(C)[NH] + O=[C]O", "bond_dissociation_enthalpy_kj_per_mol": 428}
{"substituent": "acetamido", "molecule": "CC(=O)NNC(=O)O", "product": "CC(=O)N[NH] + O=[C]O", "bond_dissociation_enthalpy_kj_per_mol": 330}
{"substituent": "cyanomethyl", "molecule": "N#CCNC(=O)O", "product": "N#CC[NH] + O=[C]O", "bond_dissociation_enthalpy_kj_per_mol": 422}
{"substituent": "2-furyl", "molecule": "O=C(O)Nc1ccco1", "product": "O=[C]O + [NH]c1ccco1", "bond_dissociation_enthalpy_kj_per_mol": 320}
{"substituent": "acetyl", "molecule": "CC(=O)NC(=O)O", "product": "CC([NH])=O + O=[C]O", "bond_dissociation_enthalpy_kj_per_mol": 449}
{"substituent": "carbamoyl", "molecule": "NC(=O)NC(=O)O", "product": "[NH]C(N)=O + O=[C]O", "bond_dissociation_enthalpy_kj_per_mol": 448}
{"substituent": "4-(trifluoromethyl)phenyl", "molecule": "O=C(O)Nc1ccc(C(F)(F)F)cc1", "product": "O=[C]O + [NH]c1ccc(C(F)(F)F)cc1", "bond_dissociation_enthalpy_kj_per_mol": 375}
{"substituent": "isopropenyl", "molecule": "C=C(C)NC(=O)O", "product": "C=C(C)[NH] + O=[C]O", "bond_dissociation_enthalpy_kj_per_mol": 365}
{"substituent": "bromo", "molecule": "O=C(O)NBr", "product": "O=[C]O + [NH]Br", "bond_dissociation_enthalpy_kj_per_mol": 357}
{"substituent": "fluoro", "molecule": "O=C(O)NF", "product": "O=[C]O + [NH]F", "bond_dissociation_enthalpy_kj_per_mol": 340}
{"substituent": "4-methoxyphenyl", "molecule": "COc1ccc(NC(=O)O)cc1", "product": "COc1ccc([NH])cc1 + O=[C]O", "bond_dissociation_enthalpy_kj_per_mol": 361}
{"substituent": "2-hydroxyethyl", "molecule": "O=C(O)NCCO", "product": "O=[C]O + [NH]CCO", "bond_dissociation_enthalpy_kj_per_mol": 424}
{"substituent": "trimethylsilyl", "molecule": "C[Si](C)(C)NC(=O)O", "product": "C[Si](C)(C)[NH] + O=[C]O", "bond_dissociation_enthalpy_kj_per_mol": 469}
{"substituent": "methoxy", "molecule": "CONC(=O)O", "product": "CO[NH] + O=[C]O", "bond_dissociation_enthalpy_kj_per_mol": 329}
{"substituent": "fluoromethyl", "molecule": "O=C(O)NCF", "product": "O=[C]O + [NH]CF", "bond_dissociation_enthalpy_kj_per_mol": 422}
{"substituent": "nitro", "molecule": "O=C(O)N[N+](=O)[O-]", "product": "O=[C]O + [NH][N+](=O)[O-]", "bond_dissociation_enthalpy_kj_per_mol": 394}
{"substituent": "4-nitrophenyl", "molecule": "O=C(O)Nc1ccc([N+](=O)[O-])cc1", "product": "O=[C]O + [NH]c1ccc([N+](=O)[O-])cc1", "bond_dissociation_enthalpy_kj_per_mol": 376}
{"substituent": "4-chlorophenyl", "molecule": "O=C(O)Nc1ccc(Cl)cc1", "product": "O=[C]O + [NH]c1ccc(Cl)cc1", "bond_dissociation_enthalpy_kj_per_mol": 368}
{"substituent": "methylsulfinyl", "molecule": "CS(=O)NC(=O)O", "product": "CS([NH])=O + O=[C]O", "bond_dissociation_enthalpy_kj_per_mol": 361}
{"substituent": "H", "molecule": "NC(=O)O", "product": "[NH2] + O=[C]O", "bond_dissociation_enthalpy_kj_per_mol": 435}
{"substituent": "2-thienyl", "molecule": "O=C(O)Nc1cccs1", "product": "O=[C]O + [NH]c1cccs1", "bond_dissociation_enthalpy_kj_per_mol": 333}
{"substituent": "4-pyridyl", "molecule": "O=C(O)Nc1ccncc1", "product": "O=[C]O + [NH]c1ccncc1", "bond_dissociation_enthalpy_kj_per_mol": 386}
{"substituent": "4-fluorophenyl", "molecule": "O=C(O)Nc1ccc(F)cc1", "product": "O=[C]O + [NH]c1ccc(F)cc1", "bond_dissociation_enthalpy_kj_per_mol": 368}
{"substituent": "2-oxopropyl", "molecule": "CC(=O)CNC(=O)O", "product": "CC(=O)C[NH] + O=[C]O", "bond_dissociation_enthalpy_kj_per_mol": 428}
{"substituent": "cyclobutyl", "molecule": "O=C(O)NC1CCC1", "product": "O=[C]O + [NH]C1CCC1", "bond_dissociation_enthalpy_kj_per_mol": 424}
{"substituent": "hydroxy", "molecule": "O=C(O)NO", "product": "O=[C]O + [NH]O", "bond_dissociation_enthalpy_kj_per_mol": 334}
{"substituent": "4-cyanophenyl", "molecule": "N#Cc1ccc(NC(=O)O)cc1", "product": "N#Cc1ccc([NH])cc1 + O=[C]O", "bond_dissociation_enthalpy_kj_per_mol": 373}
{"substituent": "trifluoromethoxy", "molecule": "O=C(O)NOC(F)(F)F", "product": "O=[C]O + [NH]OC(F)(F)F", "bond_dissociation_enthalpy_kj_per_mol": 340}
{"substituent": "hydroxymethyl", "molecule": "O=C(O)NCO", "product": "O=[C]O + [NH]CO", "bond_dissociation_enthalpy_kj_per_mol": 430}
{"substituent": "oxiranyl", "molecule": "O=C(O)NC1CO1", "product": "O=[C]O + [NH]C1CO1", "bond_dissociation_enthalpy_kj_per_mol": 409}
{"substituent": "phenyl", "molecule": "O=C(O)Nc1ccccc1", "product": "O=[C]O + [NH]c1ccccc1", "bond_dissociation_enthalpy_kj_per_mol": 371}
{"substituent": "dimethylamino", "molecule": "CN(C)NC(=O)O", "product": "CN(C)[NH] + O=[C]O", "bond_dissociation_enthalpy_kj_per_mol": 335}
{"substituent": "silyl", "molecule": "O=C(O)N[SiH3]", "product": "O=[C]O + [NH][SiH3]", "bond_dissociation_enthalpy_kj_per_mol": 460}

**Deprotonation enthalpy**

{"substituent": "4-methoxyphenyl", "molecule": "COc1ccc(COC(=S)CC(N)=O)cc1", "product": "COc1ccc(COC(=S)[CH-]C(N)=O)cc1", "deprotonation_enthalpy_kj_per_mol": 1389}
{"substituent": "propynyl", "molecule": "CC#CCOC(=S)CC(N)=O", "product": "CC#CCOC(=S)[CH-]C(N)=O", "deprotonation_enthalpy_kj_per_mol": 1399}
{"substituent": "H", "molecule": "COC(=S)CC(N)=O", "product": "COC(=S)[CH-]C(N)=O", "deprotonation_enthalpy_kj_per_mol": 1396}
{"substituent": "methyl", "molecule": "CCOC(=S)CC(N)=O", "product": "CCOC(=S)[CH-]C(N)=O", "deprotonation_enthalpy_kj_per_mol": 1397}
{"substituent": "2-furyl", "molecule": "NC(=O)CC(=S)OCc1ccco1", "product": "NC(=O)[CH-]C(=S)OCc1ccco1", "deprotonation_enthalpy_kj_per_mol": 1398}
{"substituent": "aminomethyl", "molecule": "NCCOC(=S)CC(N)=O", "product": "NCCOC(=S)[CH-]C(N)=O", "deprotonation_enthalpy_kj_per_mol": 1414}
{"substituent": "tert-butyl", "molecule": "CC(C)(C)COC(=S)CC(N)=O", "product": "CC(C)(C)COC(=S)[CH-]C(N)=O", "deprotonation_enthalpy_kj_per_mol": 1394}
{"substituent": "carbamoyl", "molecule": "NC(=O)COC(=S)CC(N)=O", "product": "NC(=O)[CH-]C(=S)OCC(N)=O", "deprotonation_enthalpy_kj_per_mol": 1381}